## Computed reaction thermochemistry (gas phase, 298.15 K, ±0.6 kcal/mol)

reaction: type | ΔH (kcal/mol) | ΔG (kcal/mol)
N#CCO[SiH2]C1CC1 + hydrogen ([H][H]) → CC(C)[SiH2]OCC#N: opening of the three-membered ring with hydrogen | -34.3 | -26.6
N#CCO[SiH2]C1CC1 + methane (C) → hydrogen cyanide (C#N) + CCO[SiH2]C1CC1: exchange of groups with methane | 4.5 | 3.7
N#CCO[SiH2]C1CC1 + water (O) → NC(=O)CO[SiH2]C1CC1: addition of water to the C≡N bond | -22.7 | -11.6
N#CCO[SiH2]C1CC1 + chlorine (ClCl) → N#CC(Cl)O[SiH2]C1CC1 + hydrogen chloride (Cl): chlorination of a saturated carbon | -27.5 | -26.6
N#CCO[SiH2]CF + methane (C) → hydrogen cyanide (C#N) + CCO[SiH2]CF: exchange of groups with methane | 3.4 | 2.6
N#CCO[SiH2]CF + chlorine (ClCl) → N#CCO[SiH2]C(F)Cl + hydrogen chloride (Cl): chlorination of a saturated carbon | -29.8 | -29.1
N#CCO[SiH2]CF + water (O) → NC(=O)CO[SiH2]CF: addition of water to the C≡N bond | -23.0 | -11.8
N#CCO[SiH2]CF + methane (C) → acetonitrile (CC#N) + CO[SiH2]CF: exchange of groups with methane | -1.4 | -3.1
N#CC[SiH2]OCC1CO1 + methane (C) → methyloxirane (CC1CO1) + CO[SiH2]CC#N: exchange of groups with methane | 6.3 | 2.7
N#CC[SiH2]OCC1CO1 + methane (C) → acetonitrile (CC#N) + C[SiH2]OCC1CO1: exchange of groups with methane | 2.4 | 0.3
N#CC[SiH2]OCC1CO1 + water (O) → NC(=O)C[SiH2]OCC1CO1: addition of water to the C≡N bond | -17.9 | -6.5
N#CC[SiH2]OCC1CO1 + chlorine (ClCl) → N#CC[SiH2]OCC1OC1Cl + hydrogen chloride (Cl): chlorination of a saturated carbon | -29.2 | -28.8
N#C[SiH2]OCB(O)O + chlorine (ClCl) → N#C[SiH2]OC(Cl)B(O)O + hydrogen chloride (Cl): chlorination of a saturated carbon | -29.2 | -28.5
N#C[SiH2]OCB(O)O + water (O) → NC(=O)[SiH2]OCB(O)O: addition of water to the C≡N bond | -8.3 | 3.7